Electron affinities of radicals, calculated (gas phase, 298.15 K, ±0.02 eV):

radical	anion	electron affinity (eV)
CC(C)N1CC(C(F)(F)F)[CH]C1=O	CC(C)N1CC(C(F)(F)F)[CH-]C1=O	1.963
COP(=O)(OC)OCC(=O)[CH]S	COP(=O)(OC)OCC(=O)[CH-]S	2.277
COP(=O)(OC)O[CH]C(=O)CS	COP(=O)(OC)O[CH-]C(=O)CS	2.569
COP(=O)(OC)OCC(=O)C[S]	COP(=O)(OC)OCC(=O)C[S-]	2.791
COP(=O)(OC)c1ncccc1[S]	COP(=O)(OC)c1ncccc1[S-]	2.956